**Tautomers (computed, gas phase, 298.15 K, ±0.4 to 1 kcal/mol)**

tautomer A: tautomer B; ΔH (A to B) (kcal/mol); ΔG (A to B) (kcal/mol)
CN(CP(C)C)C(O)=CCCO: CN(CP(C)C)C(=O)CCCO; -20.4; -22.1
C=NC(O)=CC(C)C: C=NC(=O)CC(C)C; -13.5; -13.7
CN(CS)C(O)C=N: CN(CS)C(=O)CN; -20.4; -21.5
CN(CS)C(O)=CN: CN(CS)C(=O)CN; -18.4; -19.4
CC(=O)OCC(O)=CS: CC(=O)OCC(=O)CS; -6.4; -6.5
C=C(O)OCC(O)C=S: CC(=O)OCC(=O)CS; -37.6; -38.5
C=C(O)OCC(O)=CS: CC(=O)OCC(=O)CS; -31.9; -32.6
C=C(O)OCC(=O)CS: CC(=O)OCC(=O)CS; -25.6; -26.4
N#Cn1nnnc1CCC1SCCCOC2C3=CNC=CC3=NC12: N#Cn1nnnc1CCC1SCCCOC2c3cnccc3NC12; -9.3; -9.0
c1[nH]nc2c1CCCC2: c1n[nH]c2c1CCCC2; 0.1; 0.1